Calculated positions (Å), a molecule relaxed and distorted. Atoms in the order of the SMILES, hydrogens last

## Cc1ccc([C@@H](O)[C@H](O)CS(C)(=O)=O)cc1

23.0 kJ/mol higher:
atom x y z
C1 4.059 -2.300 -0.001
C2 3.046 -1.206 0.182
C3 2.827 -0.257 -0.817
C4 1.872 0.740 -0.665
C5 1.110 0.812 0.500
C6 0.040 1.855 0.645
O7 0.563 3.113 0.269
C8 -1.175 1.554 -0.232
O9 -1.971 2.670 -0.004
C10 -1.846 0.242 0.166
S11 -3.047 -0.200 -1.066
C12 -3.957 -1.519 -0.331
O13 -2.358 -0.710 -2.213
O14 -3.939 0.921 -1.223
C15 1.334 -0.122 1.507
C16 2.290 -1.120 1.349
H17 4.847 -1.995 -0.688
H18 3.592 -3.197 -0.410
H19 4.520 -2.572 0.947
H20 3.414 -0.298 -1.725
H21 1.726 1.479 -1.440
H22 -0.303 1.881 1.687
H23 -0.195 3.699 0.172
H24 -0.836 1.490 -1.272
H25 -2.848 2.482 -0.571
H26 -2.362 0.360 1.119
H27 -1.126 -0.574 0.214
H28 -3.278 -2.340 -0.115
H29 -4.689 -1.821 -1.075
H30 -4.452 -1.159 0.566
H31 0.768 -0.061 2.428
H32 2.457 -1.833 2.146

Relaxed:
atom x y z
C1 4.059 -2.300 -0.001
C2 3.046 -1.206 0.182
C3 2.827 -0.257 -0.817
C4 1.872 0.740 -0.665
C5 1.110 0.812 0.500
C6 0.040 1.855 0.645
O7 0.563 3.113 0.269
C8 -1.175 1.554 -0.232
O9 -2.050 2.653 -0.055
C10 -1.846 0.242 0.166
S11 -3.047 -0.200 -1.066
C12 -3.957 -1.519 -0.331
O13 -2.358 -0.710 -2.213
O14 -3.939 0.921 -1.223
C15 1.334 -0.122 1.507
C16 2.290 -1.120 1.349
H17 4.847 -1.995 -0.688
H18 3.592 -3.197 -0.410
H19 4.520 -2.572 0.947
H20 3.414 -0.298 -1.725
H21 1.726 1.479 -1.440
H22 -0.303 1.881 1.687
H23 -0.195 3.699 0.172
H24 -0.836 1.490 -1.272
H25 -2.848 2.482 -0.571
H26 -2.362 0.360 1.119
H27 -1.126 -0.574 0.214
H28 -3.278 -2.340 -0.115
H29 -4.689 -1.821 -1.075
H30 -4.452 -1.159 0.566
H31 0.768 -0.061 2.428
H32 2.457 -1.833 2.146